Calculated geometry (isolated molecules, Å, at the energy minimum)

29
C8H16N2O2S
C -0.7686 1.0472 -0.2050
H -1.0012 -0.6562 1.1587
H 1.8647 -2.6150 -0.6962
C 0.8437 0.3424 1.5984
O -2.8122 -0.2896 -1.1269
H 1.2140 -0.5435 -2.4281
H 1.0420 -1.5168 2.6630
C 1.0036 -0.0816 -1.4643
C 1.3457 -2.0960 0.1106
H -0.6338 1.9870 0.3302
H -3.3538 1.8944 -2.1628
C 0.3913 -1.0639 -0.4688
H 2.4507 -0.4524 2.7927
H 3.0017 -2.1384 1.2901
C 1.6847 -0.8146 2.1079
H -0.7609 0.7848 -2.3611
H 0.3751 2.0027 -1.8065
C -0.0489 1.0290 -1.5732
H -0.4315 -1.5883 -0.9607
H 0.3504 0.8568 2.4251
N 2.3328 -1.4529 0.9689
H 1.9422 0.3038 -1.0670
N -2.9323 2.1893 -1.2940
H 0.7561 -2.8443 0.6625
H 1.5104 1.0598 1.1146
H -3.5212 2.8271 -0.7782
C -0.2128 -0.1436 0.6040
S -2.5273 0.8882 -0.3640
O -3.1044 1.0846 0.9301

Structure: NS(=O)(=O)[C@@H]1CC[C@H]2CNCC[C@H]21